Computed conformers (isolated molecules, atoms numbered as in the SMILES, hydrogens last, ±0.4 kJ/mol):

**C#CC[SiH2]OC[S@@](C)=O**

conformer	shape	ΔE (kJ/mol)
1	C2-C3-Si4-O5 49°; C3-Si4-O5-C6 103°; Si4-O5-C6-S7 -74°; O5-C6-S7-C8 -58°	0.00
2	C2-C3-Si4-O5 171°; C3-Si4-O5-C6 107°; Si4-O5-C6-S7 -80°; O5-C6-S7-C8 -60°	3.03
3	C2-C3-Si4-O5 63°; C3-Si4-O5-C6 -137°; Si4-O5-C6-S7 -68°; O5-C6-S7-C8 -65°	5.14
4	C2-C3-Si4-O5 51°; C3-Si4-O5-C6 27°; Si4-O5-C6-S7 72°; O5-C6-S7-C8 -174°	6.58

**C#CC[SiH2]OCc1ccncc1**

conformer	shape	ΔE (kJ/mol)
1	C2-C3-Si4-O5 65°; C3-Si4-O5-C6 -74°; Si4-O5-C6-C7 -156°; O5-C6-C7-C8 1°	0.00
2	C2-C3-Si4-O5 -60°; C3-Si4-O5-C6 -82°; Si4-O5-C6-C7 77°; O5-C6-C7-C8 37°	0.23
3	C2-C3-Si4-O5 -178°; C3-Si4-O5-C6 -76°; Si4-O5-C6-C7 77°; O5-C6-C7-C8 50°	0.30
4	C2-C3-Si4-O5 -180°; C3-Si4-O5-C6 180°; Si4-O5-C6-C7 178°; O5-C6-C7-C8 179°	1.51
5	C2-C3-Si4-O5 65°; C3-Si4-O5-C6 -83°; Si4-O5-C6-C7 -92°; O5-C6-C7-C8 162°	2.05

**C#C[SiH2]OC**

conformer	shape	ΔE (kJ/mol)
1	C2-Si3-O4-C5 -58°	0.00
2	C2-Si3-O4-C5 -180°	4.79